# Calculated electron affinities of radicals (gas phase, 298.15 K, machine-learned potential, ±2 kJ/mol)

radical: anion | electron affinity (kJ/mol)
NCC1=NC(C=O)=C[N]1: NCc1nc(C=O)c[n-]1 | 321.8
[NH]Cc1nc(Cc2ccccc2)c[nH]1: [NH-]Cc1nc(Cc2ccccc2)c[nH]1 | 140.1
NCC1=NC(Cc2ccccc2)=C[N]1: NCc1nc(Cc2ccccc2)c[n-]1 | 258.7
NCC1=NC(F)=C[N]1: NCc1nc(F)c[n-]1 | 262.8